Conformers, calculated (isolated molecules, atoms numbered as in the SMILES, hydrogens last, ±0.4 kJ/mol)

O=C(Nc1cccc(B(O)O)c1)c1ccc2c(c1)CCC[C@@H]2Cl:

conformer: shape, energy above the lowest (kJ/mol)
1: O1-C2-N3-C4 -1°; C2-N3-C4-C5 -2°; C7-C8-B9-O10 -179°; C8-B9-O10-H28 -180°; C8-B9-O11-H29 -179°, 0.0
2: O1-C2-N3-C4 1°; C2-N3-C4-C5 6°; C7-C8-B9-O10 1°; C8-B9-O10-H28 180°; C8-B9-O11-H29 -180°, 0.4
3: O1-C2-N3-C4 0°; C2-N3-C4-C5 -169°; C7-C8-B9-O10 1°; C8-B9-O10-H28 180°; C8-B9-O11-H29 180°, 4.8
4: O1-C2-N3-C4 1°; C2-N3-C4-C5 7°; C7-C8-B9-O10 179°; C8-B9-O10-H28 180°; C8-B9-O11-H29 180°, 4.9
5: O1-C2-N3-C4 -2°; C2-N3-C4-C5 -8°; C7-C8-B9-O10 -1°; C8-B9-O10-H28 180°; C8-B9-O11-H29 180°, 5.4

C#CCOCOCc1ccc([N+](=O)[O-])cc1:

1: C2-C3-O4-C5 67°; C3-O4-C5-O6 67°; O4-C5-O6-C7 65°; C5-O6-C7-C8 69°; O6-C7-C8-C9 54°, 0.0
2: C2-C3-O4-C5 67°; C3-O4-C5-O6 67°; O4-C5-O6-C7 63°; C5-O6-C7-C8 -94°; O6-C7-C8-C9 111°, 0.8
3: C2-C3-O4-C5 -164°; C3-O4-C5-O6 70°; O4-C5-O6-C7 63°; C5-O6-C7-C8 -88°; O6-C7-C8-C9 123°, 1.9
4: C2-C3-O4-C5 178°; C3-O4-C5-O6 -67°; O4-C5-O6-C7 -61°; C5-O6-C7-C8 95°; O6-C7-C8-C9 -109°, 2.7
5: C2-C3-O4-C5 -177°; C3-O4-C5-O6 67°; O4-C5-O6-C7 64°; C5-O6-C7-C8 69°; O6-C7-C8-C9 -131°, 3.9

CN1CNC[C@@]23CC[C@@H](B(O)O)S[C@@H]2N(C)C[C@H]13:

1: C8-C9-B10-O11 -14°; C9-B10-O11-H32 3°; C9-B10-O12-H33 -4°; C1 on N2 equatorial; C7 on C6 axial; C14 on C6 equatorial; C17 on C18 equatorial; C5 on C6 axial; C18 on C6 equatorial; B10 on C9 equatorial; N15 on C14 axial, 0.0
2: C8-C9-B10-O11 88°; C9-B10-O11-H32 4°; C9-B10-O12-H33 -5°; C1 on N2 equatorial; C7 on C6 axial; C14 on C6 equatorial; C17 on C18 equatorial; C5 on C6 axial; C18 on C6 equatorial; B10 on C9 equatorial; N15 on C14 axial, 1.2

CN1CNC[C@@]23CC[C@H](B(O)O)S[C@H]2N(C)C[C@H]13:

1: C8-C9-B10-O11 -152°; C9-B10-O11-H32 5°; C9-B10-O12-H33 -4°; C1 on N2 equatorial; C7 on C6 axial; C14 on C6 equatorial; C17 on C18 equatorial; C5 on C6 axial; C18 on C6 equatorial; B10 on C9 axial; N15 on C14 equatorial, 0.0
2: C8-C9-B10-O11 31°; C9-B10-O11-H32 -3°; C9-B10-O12-H33 5°; C1 on N2 axial; C7 on C6 axial; C14 on C6 equatorial; C17 on C18 equatorial; C5 on C6 axial; C18 on C6 equatorial; B10 on C9 axial; N15 on C14 equatorial, 8.5
3: C8-C9-B10-O11 -41°; C9-B10-O11-H32 -4°; C9-B10-O12-H33 0°, 23.8
4: C8-C9-B10-O11 173°; C9-B10-O11-H32 2°; C9-B10-O12-H33 -1°, 25.9
5: C8-C9-B10-O11 161°; C9-B10-O11-H32 175°; C9-B10-O12-H33 -176°, 28.0

C#C[C@@H]1C[C@@H](C)C[C@@H](OCC)CCN1:

1: C7-C8-O9-C10 -83°; C8-O9-C10-C11 177°, 0.0
2: C7-C8-O9-C10 -148°; C8-O9-C10-C11 -178°, 4.8
3: C7-C8-O9-C10 -70°; C8-O9-C10-C11 -170°; hydrogen bond N14-H···O9 2.17 Å, 5.9
4: C7-C8-O9-C10 -149°; C8-O9-C10-C11 85°, 7.8
5: C7-C8-O9-C10 -88°; C8-O9-C10-C11 -84°, 7.9

C#C[C@@H]1C[C@@H](C)C[C@H](OCC)CCN1:

1: C7-C8-O9-C10 156°; C8-O9-C10-C11 176°; hydrogen bond N14-H···O9 2.24 Å, 0.0
2: C7-C8-O9-C10 67°; C8-O9-C10-C11 171°; hydrogen bond N14-H···O9 2.24 Å, 0.8
3: C7-C8-O9-C10 144°; C8-O9-C10-C11 -83°, 1.8
4: C7-C8-O9-C10 70°; C8-O9-C10-C11 169°, 4.8